Calculated conformers of CP(C)[C@@](O)(Cc1ccc([N+](=O)[O-])c(C#N)c1)C[C@H]1CS[C@@H](Cl)C1 (gas phase, atoms numbered as in the SMILES, hydrogens last, ±0.1 kcal/mol)

conformer: shape | energy above the lowest (kcal/mol)
1: C1-P2-C4-O5 -178°; P2-C4-O5-H31 -45°; P2-C4-C6-C7 -180°; C4-C6-C7-C8 -102°; C9-C10-N11-O12 164° | 0.00
2: C1-P2-C4-O5 53°; P2-C4-O5-H31 -76°; P2-C4-C6-C7 169°; C4-C6-C7-C8 73°; C9-C10-N11-O12 169° | 0.17
3: C1-P2-C4-O5 -49°; P2-C4-O5-H31 58°; P2-C4-C6-C7 62°; C4-C6-C7-C8 89°; C9-C10-N11-O12 172° | 1.51
4: C1-P2-C4-O5 69°; P2-C4-O5-H31 -57°; P2-C4-C6-C7 -55°; C4-C6-C7-C8 104°; C9-C10-N11-O12 163° | 1.74
5: C1-P2-C4-O5 -55°; P2-C4-O5-H31 -65°; P2-C4-C6-C7 171°; C4-C6-C7-C8 67°; C9-C10-N11-O12 164° | 1.76